**Bond dissociation enthalpies of N#CC1CCC(C(N)=O)C1 (calculated, isolated molecules, 298.15 K, machine-learned potential, ±2 kJ/mol)**

bond	radicals formed	bond dissociation enthalpy (kJ/mol)
C-C	[C]#N + NC(=O)C1C[CH]CC1	498
N-H	N#CC1CCC(C([NH])=O)C1 + hydrogen atom ([H])	471
C-N	N#CC1CCC([C]=O)C1 + amino radical ([NH2])	418
C-H	N#CC1[CH]C(C(N)=O)CC1 + hydrogen atom ([H])	413
C-H	N#CC1[CH]CC(C(N)=O)C1 + hydrogen atom ([H])	412
C-H	N#CC1C[CH]C(C(N)=O)C1 + hydrogen atom ([H])	409
C-H	N#CC1CC[C](C(N)=O)C1 + hydrogen atom ([H])	381
C-H	N#C[C]1CCC(C(N)=O)C1 + hydrogen atom ([H])	375
C-C	N#CC1C[CH]CC1 + N[C]=O	354